Acidities (computed, gas phase, 298.15 K, machine-learned potential, ±3 kJ/mol):

COC(=O)c1cccc(C(=O)O)c1[N+](=O)[O-]:

ion formed                              atom  deprotonation enthalpy (kJ/mol)
COC(=O)c1cccc(C(=O)[O-])c1[N+](=O)[O-]  O     1372

O=C1NC(=O)C(c2ccc(F)cc2)C1CCO:

ion formed                        atom  deprotonation enthalpy (kJ/mol)
O=C1[N-]C(=O)C(c2ccc(F)cc2)C1CCO  N     1380
O=C1NC(=O)C(CCO)[C-]1c1ccc(F)cc1  C     1407
O=C1NC(=O)C(c2ccc(F)cc2)[C-]1CCO  C     1432
O=C1NC(=O)C(c2ccc(F)cc2)C1CC[O-]  O     1485